## Conformers, computed (gas phase, atoms numbered as in the SMILES, hydrogens last, ±0.1 kcal/mol)

### CCO[C@@H](CO)[C@H](N(CF)c1nnns1)[N+](=O)[O-]

| conformer | shape | relative energy (kcal/mol) |
| --- | --- | --- |
| 1 | C1-C2-O3-C4 -178°; C2-O3-C4-C5 103°; O3-C4-C5-O6 56°; C4-C5-O6-H27 -57°; O3-C4-C7-N8 -159° | 0.00 |
| 2 | C1-C2-O3-C4 168°; C2-O3-C4-C5 80°; O3-C4-C5-O6 167°; C4-C5-O6-H27 -92°; O3-C4-C7-N8 68° | 0.39 |
| 3 | C1-C2-O3-C4 180°; C2-O3-C4-C5 97°; O3-C4-C5-O6 70°; C4-C5-O6-H27 -176°; O3-C4-C7-N8 -175° | 3.27 |
| 4 | C1-C2-O3-C4 -74°; C2-O3-C4-C5 118°; O3-C4-C5-O6 -156°; C4-C5-O6-H27 -88°; O3-C4-C7-N8 -173° | 3.41 |
| 5 | C1-C2-O3-C4 -172°; C2-O3-C4-C5 -52°; O3-C4-C5-O6 82°; C4-C5-O6-H27 178°; O3-C4-C7-N8 173° | 4.22 |

### CCO[C@@H](CO)[C@H]1CC[C@@H](C(C)=O)[C@@H](NO)NC1

| conformer | shape | relative energy (kcal/mol) |
| --- | --- | --- |
| 1 | C1-C2-O3-C4 178°; C2-O3-C4-C5 85°; O3-C4-C5-O6 -169°; C4-C5-O6-H27 -175°; O3-C4-C7-C8 -49° | 0.00 |
| 2 | C1-C2-O3-C4 82°; C2-O3-C4-C5 88°; O3-C4-C5-O6 -161°; C4-C5-O6-H27 74°; O3-C4-C7-C8 62° | 2.08 |
| 3 | C1-C2-O3-C4 -72°; C2-O3-C4-C5 111°; O3-C4-C5-O6 59°; C4-C5-O6-H27 -51°; O3-C4-C7-C8 64° | 2.13 |
| 4 | C1-C2-O3-C4 -180°; C2-O3-C4-C5 116°; O3-C4-C5-O6 -53°; C4-C5-O6-H27 58°; O3-C4-C7-C8 60° | 3.08 |
| 5 | C1-C2-O3-C4 76°; C2-O3-C4-C5 110°; O3-C4-C5-O6 44°; C4-C5-O6-H27 -46°; O3-C4-C7-C8 165°; hydrogen bond O6-H···O3 2.14 Å | 3.36 |

### CCO[C@@H](CO)[P@@](C)c1c(S)ccnc1F

| conformer | shape | relative energy (kcal/mol) |
| --- | --- | --- |
| 1 | C1-C2-O3-C4 -179°; C2-O3-C4-C5 129°; O3-C4-C5-O6 -60°; C4-C5-O6-H25 58°; O3-C4-P7-C8 64° | 0.00 |
| 2 | C1-C2-O3-C4 177°; C2-O3-C4-C5 108°; O3-C4-C5-O6 58°; C4-C5-O6-H25 -52°; O3-C4-P7-C8 -46° | 0.23 |
| 3 | C1-C2-O3-C4 177°; C2-O3-C4-C5 103°; O3-C4-C5-O6 59°; C4-C5-O6-H25 -53°; O3-C4-P7-C8 -45° | 0.26 |
| 4 | C1-C2-O3-C4 81°; C2-O3-C4-C5 93°; O3-C4-C5-O6 59°; C4-C5-O6-H25 -51°; O3-C4-P7-C8 -44° | 0.29 |
| 5 | C1-C2-O3-C4 -176°; C2-O3-C4-C5 -62°; O3-C4-C5-O6 -52°; C4-C5-O6-H25 33°; O3-C4-P7-C8 60°; hydrogen bond O6-H···O3 2.24 Å | 1.23 |

### CCO[C@@H](CO)[P@](C)c1c(S)ccnc1F

| conformer | shape | relative energy (kcal/mol) |
| --- | --- | --- |
| 1 | C1-C2-O3-C4 -175°; C2-O3-C4-C5 174°; O3-C4-C5-O6 66°; C4-C5-O6-H25 -54°; O3-C4-P7-C8 -156° | 0.00 |
| 2 | C1-C2-O3-C4 -80°; C2-O3-C4-C5 136°; O3-C4-C5-O6 -60°; C4-C5-O6-H25 54°; O3-C4-P7-C8 175° | 1.86 |
| 3 | C1-C2-O3-C4 179°; C2-O3-C4-C5 108°; O3-C4-C5-O6 179°; C4-C5-O6-H25 -178°; O3-C4-P7-C8 157° | 3.14 |
| 4 | C1-C2-O3-C4 166°; C2-O3-C4-C5 88°; O3-C4-C5-O6 -71°; C4-C5-O6-H25 -67°; O3-C4-P7-C8 151° | 3.70 |
| 5 | C1-C2-O3-C4 81°; C2-O3-C4-C5 93°; O3-C4-C5-O6 -175°; C4-C5-O6-H25 68°; O3-C4-P7-C8 171° | 3.76 |

### CCO[C@@H](CO)c1cccnc1Sc1nnon1

| conformer | shape | relative energy (kcal/mol) |
| --- | --- | --- |
| 1 | C1-C2-O3-C4 179°; C2-O3-C4-C5 164°; O3-C4-C5-O6 -179°; C4-C5-O6-H27 -79°; O3-C4-C7-C8 -33° | 0.00 |
| 2 | C1-C2-O3-C4 -60°; C2-O3-C4-C5 175°; O3-C4-C5-O6 56°; C4-C5-O6-H27 -58°; O3-C4-C7-C8 -40° | 0.07 |
| 3 | C1-C2-O3-C4 179°; C2-O3-C4-C5 163°; O3-C4-C5-O6 170°; C4-C5-O6-H27 -89°; O3-C4-C7-C8 128° | 0.97 |
| 4 | C1-C2-O3-C4 180°; C2-O3-C4-C5 164°; O3-C4-C5-O6 68°; C4-C5-O6-H27 -175°; O3-C4-C7-C8 -34° | 1.44 |
| 5 | C1-C2-O3-C4 -81°; C2-O3-C4-C5 153°; O3-C4-C5-O6 -59°; C4-C5-O6-H27 55°; O3-C4-C7-C8 131° | 2.42 |

### CCO[C@@H](CO)c1ncco1

| conformer | shape | relative energy (kcal/mol) |
| --- | --- | --- |
| 1 | C1-C2-O3-C4 180°; C2-O3-C4-C5 168°; O3-C4-C5-O6 -60°; C4-C5-O6-H20 53°; O3-C4-C7-N8 117° | 0.00 |
| 2 | C1-C2-O3-C4 -176°; C2-O3-C4-C5 150°; O3-C4-C5-O6 -179°; C4-C5-O6-H20 -69°; O3-C4-C7-N8 -119°; hydrogen bond O6-H···N8 2.15 Å | 0.32 |
| 3 | C1-C2-O3-C4 -175°; C2-O3-C4-C5 171°; O3-C4-C5-O6 -59°; C4-C5-O6-H20 54°; O3-C4-C7-N8 -74° | 0.75 |
| 4 | C1-C2-O3-C4 -178°; C2-O3-C4-C5 92°; O3-C4-C5-O6 -177°; C4-C5-O6-H20 -67°; O3-C4-C7-N8 -130°; hydrogen bond O6-H···N8 2.15 Å | 0.77 |
| 5 | C1-C2-O3-C4 -167°; C2-O3-C4-C5 -64°; O3-C4-C5-O6 -171°; C4-C5-O6-H20 -69°; O3-C4-C7-N8 -131°; hydrogen bond O6-H···N8 2.18 Å | 1.16 |